Tautomeric equilibria, calculated (gas phase, 298.15 K, from a machine-learned potential, ±0.4 kcal/mol)

tautomer A: tautomer B; ΔH (A to B) (kcal/mol); ΔG (A to B) (kcal/mol); B at equilibrium (%)
ON=Cc1cncnn1: O=NCc1cncnn1; 18.5; 17.9; <1
ON=Cc1cncnn1: O=NC=C1C=NC=NN1; 14.6; 15.4; <1
CC(=O)OBCN(C)C: C=C(O)OBCN(C)C; 18.5; 19.5; <1